Computed bond dissociation enthalpy by substituent (isolated molecules, 298.15 K, from a machine-learned potential, ±2 kJ/mol)

| substituent | molecule | product | bond dissociation enthalpy (kJ/mol) |
| --- | --- | --- | --- |
| cyano | CN(C)c1cccc(C(=O)CC#N)c1 | CN(C)c1[c]c(C(=O)CC#N)ccc1 + [H] | 461 |
| nitro | CN(C)c1cccc(C(=O)C[N+](=O)[O-])c1 | CN(C)c1[c]c(C(=O)C[N+](=O)[O-])ccc1 + [H] | 463 |
| amino | CN(C)c1cccc(C(=O)CN)c1 | CN(C)c1[c]c(C(=O)CN)ccc1 + [H] | 463 |
| bromo | CN(C)c1cccc(C(=O)CBr)c1 | CN(C)c1[c]c(C(=O)CBr)ccc1 + [H] | 463 |
| methyl | CCC(=O)c1cccc(N(C)C)c1 | CCC(=O)c1[c]c(N(C)C)ccc1 + [H] | 464 |
| trifluoromethyl | CN(C)c1cccc(C(=O)CC(F)(F)F)c1 | CN(C)c1[c]c(C(=O)CC(F)(F)F)ccc1 + [H] | 465 |
| chloro | CN(C)c1cccc(C(=O)CCl)c1 | CN(C)c1[c]c(C(=O)CCl)ccc1 + [H] | 464 |
| dimethylamino | CN(C)CC(=O)c1cccc(N(C)C)c1 | CN(C)CC(=O)c1[c]c(N(C)C)ccc1 + [H] | 459 |
| ethyl | CCCC(=O)c1cccc(N(C)C)c1 | CCCC(=O)c1[c]c(N(C)C)ccc1 + [H] | 464 |
| H | CC(=O)c1cccc(N(C)C)c1 | CC(=O)c1[c]c(N(C)C)ccc1 + [H] | 464 |
| fluoro | CN(C)c1cccc(C(=O)CF)c1 | CN(C)c1[c]c(C(=O)CF)ccc1 + [H] | 465 |
| methylthio | CSCC(=O)c1cccc(N(C)C)c1 | CSCC(=O)c1[c]c(N(C)C)ccc1 + [H] | 461 |

| substituent | molecule | product | bond dissociation enthalpy (kJ/mol) |
| --- | --- | --- | --- |
| acetoxy | CC(=O)Oc1ccc(C2CC2)s1 | CC(=O)Oc1[c]cc(C2CC2)s1 + [H] | 485 |
| benzyl | c1ccc(Cc2ccc(C3CC3)s2)cc1 | [c]1cc(C2CC2)sc1Cc1ccccc1 + [H] | 481 |
| ethyl | CCc1ccc(C2CC2)s1 | CCc1[c]cc(C2CC2)s1 + [H] | 481 |
| fluoro | Fc1ccc(C2CC2)s1 | Fc1[c]cc(C2CC2)s1 + [H] | 492 |
| H | 2-cyclopropylthiophene (c1csc(C2CC2)c1) | [c]1csc(C2CC2)c1 + [H] | 482 |
| mercapto | Sc1ccc(C2CC2)s1 | Sc1[c]cc(C2CC2)s1 + [H] | 485 |
| bromo | Brc1ccc(C2CC2)s1 | Brc1[c]cc(C2CC2)s1 + [H] | 488 |
| vinyl | C=Cc1ccc(C2CC2)s1 | C=Cc1[c]cc(C2CC2)s1 + [H] | 483 |
| nitro | O=[N+]([O-])c1ccc(C2CC2)s1 | O=[N+]([O-])c1[c]cc(C2CC2)s1 + [H] | 494 |
| ethynyl | C#Cc1ccc(C2CC2)s1 | C#Cc1[c]cc(C2CC2)s1 + [H] | 486 |
| carbamoyl | NC(=O)c1ccc(C2CC2)s1 | NC(=O)c1[c]cc(C2CC2)s1 + [H] | 478 |
| cyano | N#Cc1ccc(C2CC2)s1 | N#Cc1[c]cc(C2CC2)s1 + [H] | 488 |

| substituent | molecule | product | bond dissociation enthalpy (kJ/mol) |
| --- | --- | --- | --- |
| phenyl | CSC(N)C(=O)OCc1ccccc1 | CSC(N)[C]=O + [O]Cc1ccccc1 | 421 |
| mercapto | CSC(N)C(=O)OCS | CSC(N)[C]=O + [O]CS | 413 |
| methylsulfonyl | CSC(N)C(=O)OCS(C)(=O)=O | CSC(N)[C]=O + CS(=O)(=O)C[O] | 426 |
| fluoro | CSC(N)C(=O)OCF | CSC(N)[C]=O + [O]CF | 397 |
| cyclopropyl | CSC(N)C(=O)OCC1CC1 | CSC(N)[C]=O + [O]CC1CC1 | 421 |
| methylthio | CSCOC(=O)C(N)SC | CSC[O] + CSC(N)[C]=O | 408 |
| H | COC(=O)C(N)SC | C[O] + CSC(N)[C]=O | 422 |
| cyano | CSC(N)C(=O)OCC#N | CSC(N)[C]=O + N#CC[O] | 416 |
| nitro | CSC(N)C(=O)OC[N+](=O)[O-] | CSC(N)[C]=O + [O]C[N+](=O)[O-] | 410 |
| formyl | CSC(N)C(=O)OCC=O | CSC(N)[C]=O + [O]CC=O | 422 |
| ethynyl | C#CCOC(=O)C(N)SC | C#CC[O] + CSC(N)[C]=O | 420 |
| hydroxy | CSC(N)C(=O)OCO | CSC(N)[C]=O + [O]CO | 416 |